Bond strengths of CN(C)[SiH2]OCc1ccc(Cl)cc1, calculated (gas phase, 298.15 K, ±0.6 kcal/mol)

bond: radicals formed; bond dissociation enthalpy (kcal/mol)
C-O: CN(C)[SiH2][O] + [CH2]c1ccc(Cl)cc1; 81.4
C-H: CN(C)[SiH2]O[CH]c1ccc(Cl)cc1 + [H] (hydrogen atom); 84.3
C-N: [CH3] (methyl radical) + C[N][SiH2]OCc1ccc(Cl)cc1; 88.0
C-H: [CH2]N(C)[SiH2]OCc1ccc(Cl)cc1 + [H] (hydrogen atom); 93.2
Si-H: CN(C)[SiH]OCc1ccc(Cl)cc1 + [H] (hydrogen atom); 94.7
C-Cl: CN(C)[SiH2]OCc1cc[c]cc1 + [Cl] (chlorine atom); 97.2
N-Si: C[N]C + [SiH2]OCc1ccc(Cl)cc1; 101.1
C-C: [CH2]O[SiH2]N(C)C + Clc1cc[c]cc1; 102.0
C-H: CN(C)[SiH2]OCc1[c]cc(Cl)cc1 + [H] (hydrogen atom); 113.7
C-H: CN(C)[SiH2]OCc1c[c]c(Cl)cc1 + [H] (hydrogen atom); 114.3
O-Si: CN(C)[SiH2] + [O]Cc1ccc(Cl)cc1; 118.4